Conformers, calculated (gas phase, atoms numbered as in the SMILES, hydrogens last, ±0.1 kcal/mol)

N#C/C=N/OC(=O)CC(F)F

conformer,shape,relative energy (kcal/mol)
1,C3-N4-O5-C6 -176°; N4-O5-C6-O7 4°; O5-C6-C8-C9 -151°; C6-C8-C9-F10 71°,0.00
2,C3-N4-O5-C6 -179°; N4-O5-C6-O7 -176°; O5-C6-C8-C9 171°; C6-C8-C9-F10 -72°,0.12
3,C3-N4-O5-C6 178°; N4-O5-C6-O7 -3°; O5-C6-C8-C9 -53°; C6-C8-C9-F10 -176°,1.11
4,C3-N4-O5-C6 178°; N4-O5-C6-O7 -178°; O5-C6-C8-C9 73°; C6-C8-C9-F10 54°,1.32
5,C3-N4-O5-C6 175°; N4-O5-C6-O7 179°; O5-C6-C8-C9 -103°; C6-C8-C9-F10 -178°,1.54

N#C/C=N\OC(=O)CC(F)F

conformer,shape,relative energy (kcal/mol)
1,C3-N4-O5-C6 176°; N4-O5-C6-O7 -4°; O5-C6-C8-C9 152°; C6-C8-C9-F10 -70°,0.00
2,C3-N4-O5-C6 -178°; N4-O5-C6-O7 -1°; O5-C6-C8-C9 -45°; C6-C8-C9-F10 -175°,0.44
3,C3-N4-O5-C6 -179°; N4-O5-C6-O7 -177°; O5-C6-C8-C9 171°; C6-C8-C9-F10 -73°,1.24
4,C3-N4-O5-C6 180°; N4-O5-C6-O7 -3°; O5-C6-C8-C9 -91°; C6-C8-C9-F10 -59°,2.09

COC(CC#N)(CCF)OC

conformer,shape,relative energy (kcal/mol)
1,C1-O2-C3-C4 -53°; O2-C3-C4-C5 -54°; O2-C3-C7-C8 -170°; C3-C7-C8-F9 -72°; O2-C3-O10-C11 56°,0.00
2,C1-O2-C3-C4 179°; O2-C3-C4-C5 -67°; O2-C3-C7-C8 -178°; C3-C7-C8-F9 -68°; O2-C3-O10-C11 -57°,0.79
3,C1-O2-C3-C4 178°; O2-C3-C4-C5 163°; O2-C3-C7-C8 175°; C3-C7-C8-F9 174°; O2-C3-O10-C11 -58°,1.64
4,C1-O2-C3-C4 -59°; O2-C3-C4-C5 -168°; O2-C3-C7-C8 66°; C3-C7-C8-F9 -173°; O2-C3-O10-C11 64°,1.71
5,C1-O2-C3-C4 -180°; O2-C3-C4-C5 172°; O2-C3-C7-C8 -102°; C3-C7-C8-F9 72°; O2-C3-O10-C11 -59°,2.36